## Computed vibrations (isolated molecules, harmonic)

### COCCC[C@@H]([SiH3])Br, C5H13BrOSi

Frequencies (harmonic, cm-1): 35, 52, 99, 136, 146, 163, 183, 225, 270, 287, 333, 411, 487, 556, 632, 666, 764, 819, 891, 927, 939, 958, 962, 993, 1054, 1100, 1117, 1150, 1174, 1183, 1190, 1228, 1257, 1287, 1333, 1384, 1394, 1430, 1472, 1483, 1485, 1500, 1514, 1536, 2240, 2265, 2275, 2979, 2994, 3014, 3033, 3049, 3054, 3077, 3098, 3102, 3139
Zero-point energy: 108.0 kcal/mol
Entropy at 298.15 K (vibrations below 60 cm^-1 counted as 60): 445.1 J/(mol K)
Rotational constants (GHz): 1.486, 0.613, 0.510

### COc1ccc([C@@H](Br)CCC(F)(F)F)cc1, C11H12BrF3O

Frequencies (harmonic, cm-1): 22, 27, 37, 69, 82, 98, 125, 159, 180, 202, 224, 262, 282, 354, 365, 402, 423, 439, 477, 536, 544, 561, 566, 631, 657, 697, 734, 754, 803, 824, 842, 849, 867, 948, 979, 1006, 1029, 1062, 1069, 1082, 1122, 1147, 1176, 1183, 1195, 1205, 1214, 1240, 1255, 1287, 1292, 1326, 1337, 1344, 1350, 1393, 1428, 1458, 1480, 1486, 1507, 1508, 1517, 1556, 1630, 1663, 3023, 3065, 3074, 3093, 3098, 3116, 3133, 3162, 3174, 3183, 3208, 3222
Zero-point energy: 134.6 kcal/mol
Entropy at 298.15 K (vibrations below 60 cm^-1 counted as 60): 539.2 J/(mol K)
Rotational constants (GHz): 0.398, 0.233, 0.161